Isomers, computed (gas phase, 298.15 K):

**C7H12O (±0.008 eV)**

isomer: ΔH relative to the lowest isomer listed (eV)
CC/C=C/CC(C)=O: 0.000
CC/C=C\CC(C)=O: 0.045

**C13H15NO2S (±0.012 eV)**

CS(=O)(=O)[C@H]1C=C[C@H](c2ccc(N)cc2)C=C1: 0.000
CS(=O)(=O)[C@H]1C=C[C@@H](c2ccc(N)cc2)C=C1: 0.008

**C10H12O2 (±0.02 eV)**

C=C(C)/C(O)=C/C(=O)CC#CC: 0.000
C#CC/C(O)=C/C(=O)CCC=C: 0.369
CC#CCC(=O)/C=C(\O)C1CC1: 0.426
C#C/C(O)=C/C(=O)CC1CCC1: 0.683

**C10H12O2S (±0.02 eV)**

COc1ccc(CC(=O)SC)cc1: 0.000
CSCC(=O)c1cccc(CO)c1: 0.012
C=C[C@@H](Cc1cccs1)OC(C)=O: 0.177
CS(=O)(=O)C/C=C/c1ccccc1: 0.395
C=C(C)CC(=O)[C@@H](O)c1cccs1: 0.558
C=CC[C@@H](O)C(=O)Cc1cccs1: 0.665
CS(=O)(=O)c1ccccc1C1CC1: 0.932
C=C[C@@H](Oc1ccccc1)[S@](C)=O: 1.562

**C12H22OS2 (±0.011 eV)**

CC(C)(C)O[C@@]12CCSCC[C@H]1SCC2: 0.000
CC(C)(C)O[C@@]12CCSCC[C@@H]1SCC2: 0.032

**C16H19NO2S2 (±0.013 eV)**

CS/C(=C/[C@@H](S)C(C)=O)c1ccccc1NC(=O)C1CC1: 0.000
CS/C(=C\[C@@H](S)C(C)=O)c1ccccc1NC(=O)C1CC1: 0.030